Relaxed molecules, calculated positions (bohr). Atoms in the order of the SMILES, hydrogens last

C=CC/C=C/C=C/C=C\CC#N:

atom	x (bohr)	y (bohr)	z (bohr)
C1	-0.862	-9.982	3.030
C2	-1.282	-7.500	3.031
C3	-2.301	-6.050	0.812
C4	-0.423	-4.154	-0.135
C5	-0.767	-1.643	-0.074
C6	1.089	0.157	-0.962
C7	0.774	2.681	-0.869
C8	2.662	4.438	-1.784
C9	2.564	6.970	-1.701
C10	0.460	8.502	-0.559
C11	-0.642	10.256	-2.399
N12	-1.486	11.643	-3.859
H13	-1.273	-11.125	1.386
H14	-0.107	-10.931	4.670
H15	-0.842	-6.399	4.702
H16	-2.778	-7.382	-0.692
H17	-4.037	-5.072	1.350
H18	1.341	-4.899	-0.868
H19	-2.521	-0.886	0.671
H20	2.829	-0.603	-1.740
H21	-0.973	3.412	-0.088
H22	4.326	3.589	-2.626
H23	4.114	8.047	-2.486
H24	-1.042	7.311	0.176
H25	1.176	9.624	1.017

Double bonds: C1=C2, C4=C5, C6=C7, C8=C9
Triple bond: C11#N12

Angles: C1–C2–C3 124°, C2–C3–C4 111°, C3–C4–C5 124°, C4–C5–C6 124°, C5–C6–C7 124°, C6–C7–C8 123°, C7–C8–C9 127°, C8–C9–C10 125°, C9–C10–C11 112°, C10–C11–N12 179°

C4=C5 E: C3 and C6 on opposite sides
C6=C7 E: C5 and C8 on opposite sides
C8=C9 Z: C7 and C10 on the same side

C[C@H](CC1CC1)OC(=O)CN(C)C:

atom	x (bohr)	y (bohr)	z (bohr)
C1	3.012	-2.211	-4.352
C2	2.773	-0.828	-1.862
C3	4.740	-1.622	0.061
C4	4.566	-0.161	2.494
C5	6.899	0.257	4.046
C6	5.731	2.424	2.621
O7	0.343	-1.393	-0.740
C8	-1.620	-0.002	-1.556
O9	-1.467	1.648	-3.109
C10	-3.999	-0.855	-0.216
N11	-6.199	0.612	-0.869
C12	-8.463	-0.654	0.017
C13	-6.055	3.142	0.187
H14	1.524	-1.634	-5.647
H15	4.830	-1.783	-5.221
H16	2.895	-4.245	-4.050
H17	2.855	1.208	-2.164
H18	6.602	-1.320	-0.782
H19	4.553	-3.650	0.414
H20	2.826	-0.417	3.533
H21	8.654	-0.505	3.333
H22	6.724	0.243	6.078
H23	6.707	3.090	0.954
H24	4.773	3.874	3.688
H25	-3.601	-0.859	1.830
H26	-4.304	-2.822	-0.755
H27	-8.606	-2.517	-0.846
H28	-8.493	-0.884	2.086
H29	-10.115	0.443	-0.531
H30	-4.393	4.105	-0.533
H31	-5.978	3.107	2.268
H32	-7.721	4.208	-0.378

Double bond: C8=O9

Angles: C1–C2–C3 113°, C1–C2–O7 109°, C3–C2–O7 106°, C2–C3–C4 113°, C3–C4–C5 120°, C3–C4–C6 119°, C5–C4–C6 60°, C4–C5–C6 60°, C4–C6–C5 60°, C2–O7–C8 116°, O7–C8–O9 124°, O7–C8–C10 109°, O9–C8–C10 126°, C8–C10–N11 114°, C10–N11–C12 110°, C10–N11–C13 111°, C12–N11–C13 110°

C2 [C@H]: H17, C3, O7 anticlockwise seen from C1

CC(=O)[C@H](O)C1CCC1:

atom	x (bohr)	y (bohr)	z (bohr)
C1	1.770	4.664	0.775
C2	0.003	3.531	-1.133
O3	-1.850	4.642	-1.904
C4	0.543	0.874	-2.077
O5	-1.298	0.162	-3.842
C6	0.634	-0.966	0.134
C7	0.564	-3.824	-0.453
C8	-1.144	-4.167	1.889
C9	-1.779	-1.323	1.739
H10	1.381	3.832	2.620
H11	1.469	6.690	0.878
H12	3.729	4.249	0.309
H13	2.406	0.908	-2.990
H14	-2.417	1.601	-3.988
H15	2.253	-0.524	1.334
H16	-0.481	-4.159	-2.191
H17	2.353	-4.834	-0.508
H18	-2.703	-5.499	1.749
H19	-0.038	-4.597	3.570
H20	-3.451	-0.995	0.585
H21	-1.938	-0.264	3.497

Double bond: C2=O3

Angles: C1–C2–O3 122°, C1–C2–C4 118°, O3–C2–C4 119°, C2–C4–O5 110°, C2–C4–C6 110°, O5–C4–C6 111°, C4–C6–C7 118°, C4–C6–C9 118°, C7–C6–C9 88°, C6–C7–C8 88°, C7–C8–C9 88°, C6–C9–C8 88°

C4 [C@H]: H13, O5, C6 anticlockwise seen from C2